# Acidities, calculated (isolated molecules, 298.15 K, machine-learned potential, ±0.02 eV)

## CC(=O)OCC(C(=O)O)C(=O)NCC(F)(F)F

| ion formed | atom | deprotonation enthalpy (eV) |
| --- | --- | --- |
| CC(=O)OCC(C(=O)[O-])C(=O)NCC(F)(F)F | O | 13.957 |
| CC(=O)OC[C-](C(=O)O)C(=O)NCC(F)(F)F | C | 14.071 |
| CC(=O)OCC(C(=O)O)C(=O)[N-]CC(F)(F)F | N | 14.105 |
| [CH2-]C(=O)OCC(C(=O)O)C(=O)NCC(F)(F)F | C | 15.000 |

## C=CCCC(=O)OC(C)CC

| ion formed | atom | deprotonation enthalpy (eV) |
| --- | --- | --- |
| C=CC[CH-]C(=O)OC(C)CC | C | 15.944 |

## OCC(Br)Oc1ccccc1

| ion formed | atom | deprotonation enthalpy (eV) |
| --- | --- | --- |
| [O-]CC(Br)Oc1ccccc1 | O | 15.596 |

## CC(=O)c1cccc(C#N)n1

| ion formed | atom | deprotonation enthalpy (eV) |
| --- | --- | --- |
| [CH2-]C(=O)c1cccc(C#N)n1 | C | 15.304 |

## C#CN1CCOC(CC)C1

| ion formed | atom | deprotonation enthalpy (eV) |
| --- | --- | --- |
| [C-]#CN1CCOC(CC)C1 | C | 16.444 |